Electron affinities of radicals, calculated (gas phase, 298.15 K, machine-learned potential, ±0.5 kcal/mol):

radical,anion,electron affinity (kcal/mol)
[NH]CCOC(=O)CF,[NH-]CCOC(=O)CF,27.8
NCCOC(=O)[CH]F,NCCOC(=O)[CH-]F,41.3
[NH]CCOC(=O)CO,[NH-]CCOC(=O)CO,28.6
NCCOC(=O)[CH]O,NCCOC(=O)[CH-]O,30.4
NCCOC(=O)C[O],NCCOC(=O)C[O-],53.4
[NH]CCOC(=O)CON=O,[NH-]CCOC(=O)CON=O,28.8
NCCOC(=O)[CH]ON=O,NCCOC(=O)[CH-]ON=O,47.2